Effects of one substituent, calculated (gas phase, 298.15 K, machine-learned potential, ±0.5 kcal/mol)

Bond dissociation enthalpy:

substituent: molecule, product, bond dissociation enthalpy (kcal/mol)
carbamoyl: NC(=O)c1cccc(-c2ccccc2)c1, NC(=O)c1[c]c(-c2ccccc2)ccc1 + [H], 110.8
tert-butyl: CC(C)(C)c1cccc(-c2ccccc2)c1, CC(C)(C)c1[c]c(-c2ccccc2)ccc1 + [H], 111.1
isopropyl: CC(C)c1cccc(-c2ccccc2)c1, CC(C)c1[c]c(-c2ccccc2)ccc1 + [H], 111.8
methylthio: CSc1cccc(-c2ccccc2)c1, CSc1[c]c(-c2ccccc2)ccc1 + [H], 111.9
phenyl: c1ccc(-c2cccc(-c3ccccc3)c2)cc1, [c]1c(-c2ccccc2)cccc1-c1ccccc1 + [H], 112.4
hydroxymethyl: OCc1cccc(-c2ccccc2)c1, OCc1[c]c(-c2ccccc2)ccc1 + [H], 112.4
methyl: Cc1cccc(-c2ccccc2)c1, Cc1[c]c(-c2ccccc2)ccc1 + [H], 112.4
methoxy: COc1cccc(-c2ccccc2)c1, COc1[c]c(-c2ccccc2)ccc1 + [H], 112.5
hydroxy: Oc1cccc(-c2ccccc2)c1, Oc1[c]c(-c2ccccc2)ccc1 + [H], 113.2
trifluoromethyl: FC(F)(F)c1cccc(-c2ccccc2)c1, FC(F)(F)c1[c]c(-c2ccccc2)ccc1 + [H], 113.9
methylsulfonyl: CS(=O)(=O)c1cccc(-c2ccccc2)c1, CS(=O)(=O)c1[c]c(-c2ccccc2)ccc1 + [H], 114.1
cyano: N#Cc1cccc(-c2ccccc2)c1, N#Cc1[c]c(-c2ccccc2)ccc1 + [H], 114.4

Deprotonation enthalpy:

substituent: molecule, product, deprotonation enthalpy (kcal/mol)
nitro: C=CCCC[N+](=O)[O-], C=CCC[CH-][N+](=O)[O-], 354.2
formyl: C=CCCCC=O, C=CCC[CH-]C=O, 362.1
acetyl: C=CCCCC(C)=O, C=CCC[CH-]C(C)=O, 364.6
carboxy: C=CCCCC(=O)O, C=CCC[CH-]C(=O)O, 367.0
methylsulfonyl: C=CCCCS(C)(=O)=O, C=CCC[CH-]S(C)(=O)=O, 368.2
methoxycarbonyl: C=CCCCC(=O)OC, C=CCC[CH-]C(=O)OC, 369.6
cyano: C=CCCCC#N, C=CCC[CH-]C#N, 373.3
carbamoyl: C=CCCCC(N)=O, C=CCC[CH-]C(N)=O, 373.6